Bond dissociation enthalpy by substituent, computed (gas phase, 298.15 K, from a machine-learned potential, ±2 kJ/mol)

substituent	molecule	product	bond dissociation enthalpy (kJ/mol)
mercapto	O=C(O)[SiH2]OCS	O=C(O)[SiH2] + [O]CS	472.7
H	CO[SiH2]C(=O)O	C[O] + O=C(O)[SiH2]	474.9
chloro	O=C(O)[SiH2]OCCl	O=C(O)[SiH2] + [O]CCl	471.9
bromo	O=C(O)[SiH2]OCBr	O=C(O)[SiH2] + [O]CBr	471.7
methoxymethyl	COCCO[SiH2]C(=O)O	COCC[O] + O=C(O)[SiH2]	487.5
tert-butyl	CC(C)(C)CO[SiH2]C(=O)O	CC(C)(C)C[O] + O=C(O)[SiH2]	475.7

substituent	molecule	product	bond dissociation enthalpy (kJ/mol)
cyano	N#CCNS(=O)(=O)CBr	N#CC[N]S(=O)(=O)CBr + [H]	437.9
isopropyl	CC(C)CNS(=O)(=O)CBr	CC(C)C[N]S(=O)(=O)CBr + [H]	425.1
cyclopropyl	O=S(=O)(CBr)NCC1CC1	O=S(=O)(CBr)[N]CC1CC1 + [H]	428.6
ethyl	CCCNS(=O)(=O)CBr	CCC[N]S(=O)(=O)CBr + [H]	424.4
methylsulfonyl	CS(=O)(=O)CNS(=O)(=O)CBr	CS(=O)(=O)C[N]S(=O)(=O)CBr + [H]	439.3
acetyl	CC(=O)CNS(=O)(=O)CBr	CC(=O)C[N]S(=O)(=O)CBr + [H]	444.6
H	CNS(=O)(=O)CBr	C[N]S(=O)(=O)CBr + [H]	425.9
dimethylamino	CN(C)CNS(=O)(=O)CBr	CN(C)C[N]S(=O)(=O)CBr + [H]	427.8

substituent	molecule	product	bond dissociation enthalpy (kJ/mol)
4-aminophenyl	Nc1ccc(C(N)(O)CF)cc1	Nc1ccc(C(N)(O)[CH]F)cc1 + [H]	430.8
mercapto	NC(O)(S)CF	NC(O)(S)[CH]F + [H]	423.9
H	NC(O)CF	NC(O)[CH]F + [H]	425.3
methylsulfonyl	CS(=O)(=O)C(N)(O)CF	CS(=O)(=O)C(N)(O)[CH]F + [H]	420.3
aminomethyl	NCC(N)(O)CF	NCC(N)(O)[CH]F + [H]	423.9
2-oxopropyl	CC(=O)CC(N)(O)CF	CC(=O)CC(N)(O)[CH]F + [H]	424.6